# Bonds broken and formed (computed, gas phase, 298.15 K, bond dissociation enthalpies in kcal/mol, ±0.6 kcal/mol)

CC(C)C1COC(Cc2ccccc2)C1 + O (water) → CC(C)C1COC(CO)C1 + c1ccccc1 (benzene); broken C-C in CC(C)C1COC(Cc2ccccc2)C1 105.1, O-H in O (water) 118.6; formed C-O in CC(C)C1COC(CO)C1 96.8, C-H in c1ccccc1 (benzene) 112.6; ΔH 223.7 - 209.4 = 14.3 kcal/mol

CC(C)C1COC(F)C1 + C (methane) → CC(C)(C)C1COC(F)C1 + [H][H] (hydrogen); broken C-H in CC(C)C1COC(F)C1 98.0, C-H in C (methane) 104.7; formed C-C in CC(C)(C)C1COC(F)C1 86.9, H-H in [H][H] (hydrogen) 104.1; ΔH 202.7 - 191.0 = 11.7 kcal/mol